## Electron affinities of radicals (computed, gas phase, 298.15 K, ±0.02 eV)

radical,anion,electron affinity (eV)
C=Cc1ncccc1C([O])=O,C=Cc1ncccc1C(=O)[O-],3.829